# Computed tautomers (gas phase, 298.15 K, ±0.4 kcal/mol)

tautomer A: tautomer B; ΔH (A to B) (kcal/mol); ΔG (A to B) (kcal/mol)
- CC(=O)CNC[N+](=O)[O-]: CC(O)=CNC[N+](=O)[O-]; 6.9; 7.5
- CC(=O)CNC[N+](=O)[O-]: CC(=O)CNC=[N+]([O-])O; 12.4; 12.4
- CC(=O)CNC[N+](=O)[O-]: CC(O)=CNC=[N+]([O-])O; 18.1; 18.2
- CC(=O)CNC[N+](=O)[O-]: C=C(O)CNC[N+](=O)[O-]; 11.0; 12.0